## Electron affinities of radicals, computed (gas phase, 298.15 K, from a machine-learned potential, ±0.03 eV)

{"radical": "[O]C(=O)c1ccc(C2CC2)cn1", "anion": "O=C([O-])c1ccc(C2CC2)cn1", "electron_affinity_ev": 3.480}
{"radical": "[C]#CCP(COC)N(c1nnn(C(=O)O)n1)c1nnno1", "anion": "[C-]#CCP(COC)N(c1nnn(C(=O)O)n1)c1nnno1", "electron_affinity_ev": 3.680}